## Reaction enthalpies from bond strengths, computed (isolated molecules, 298.15 K, bond dissociation enthalpies in kcal/mol, ±0.5 kcal/mol)

OCSSCO + S (hydrogen sulfide) -> OCSSCS + O (water): ΔH -6.3 kcal/mol
  broken: C-O in OCSSCO 91.5, S-H in S (hydrogen sulfide) 90.9
  formed: C-S in OCSSCS 70.1, O-H in O (water) 118.6

CS(=O)(=O)CCCS + ClCl (chlorine) -> CS(=O)(=O)CCl + SCCCl: ΔH -15.6 kcal/mol
  broken: C-C in CS(=O)(=O)CCCS 92.9, Cl-Cl in ClCl (chlorine) 57.8
  formed: C-Cl in CS(=O)(=O)CCl 82.4, C-Cl in SCCCl 83.9

CC(=C=O)N(C)C + C (methane) -> CC (ethane) + CN(C)C=C=O: ΔH 5.1 kcal/mol
  broken: C-C in CC(=C=O)N(C)C 72.2, C-H in C (methane) 104.7
  formed: C-C in CC (ethane) 90.0, C-H in CN(C)C=C=O 81.8